A distorted molecule, computed positions (Å) and forces (eV/Å, ±0.009). Atoms in the order of the SMILES, hydrogens last

# C[Si](C)(C)c1ncccc1CF

Energy above the relaxed shape: 8.380 eV

atom x y z Fx Fy Fz
C1 -2.476 0.553 1.385 -4.462 4.663 -13.646
Si2 -0.907 1.084 0.161 -3.156 -4.359 -0.909
C3 -1.464 1.385 -1.722 -3.770 2.886 3.821
C4 0.000 2.326 1.079 -1.438 4.458 -13.148
C5 -0.071 -0.640 -0.080 5.676 2.197 2.368
N6 -0.676 -1.709 0.055 -8.336 -7.439 -1.321
C7 -0.407 -3.104 -0.143 10.327 11.803 0.857
C8 1.045 -3.142 -0.224 -2.404 -6.465 -0.146
C9 1.946 -2.160 -0.197 0.453 3.883 0.549
C10 1.348 -0.863 0.090 2.593 0.511 -2.091
C11 2.287 0.324 0.030 2.103 -5.518 2.322
F12 2.076 0.950 -1.032 -1.569 3.768 -7.099
H13 -3.059 1.524 1.390 0.458 -0.905 0.416
H14 -3.179 -0.174 0.898 1.110 0.374 0.676
H15 -2.139 0.369 2.183 4.393 -2.971 11.284
H16 -2.048 0.635 -2.331 -0.221 0.954 1.482
H17 -1.984 2.612 -1.520 1.227 -3.676 -1.483
H18 -0.615 1.436 -2.247 3.463 1.016 -1.945
H19 -0.770 3.123 0.996 0.312 -0.006 0.501
H20 0.296 2.270 1.924 3.572 -1.214 10.582
H21 0.882 2.858 0.363 -2.107 -1.574 1.912
H22 -1.000 -3.833 -0.139 -5.130 -5.302 0.314
H23 1.536 -4.147 -0.195 -0.670 0.418 -0.661
H24 3.054 -2.395 -0.463 -2.089 0.859 1.073
H25 3.318 -0.030 -0.011 0.235 -0.473 0.274
H26 2.297 1.047 0.715 -0.569 2.112 4.017